**Conformers, calculated (gas phase, atoms numbered as in the SMILES, hydrogens last, ±0.4 kJ/mol)**

**COC(=O)c1nc2ccc(S)cc2[nH]1**

conformer: shape | energy above the lowest (kJ/mol)
1: C1-O2-C3-O4 0°; O2-C3-C5-N6 0°; C9-C10-S11-H20 36° | 0.00
2: C1-O2-C3-O4 0°; O2-C3-C5-N6 180°; C9-C10-S11-H20 32° | 8.33
3: C1-O2-C3-O4 0°; O2-C3-C5-N6 180°; C9-C10-S11-H20 -180° | 8.78
4: C1-O2-C3-O4 -179°; O2-C3-C5-N6 1°; C9-C10-S11-H20 -23° | 22.12

**COc1ccc2nc(C(=O)O)[nH]c2c1**

1: C1-O2-C3-C4 -180°; N7-C8-C9-O10 -180°; C8-C9-O11-H20 0°; hydrogen bond O11-H···N7 2.16 Å | 0.00
2: C1-O2-C3-C4 0°; N7-C8-C9-O10 180°; C8-C9-O11-H20 0°; hydrogen bond O11-H···N7 2.15 Å | 3.66
3: C1-O2-C3-C4 180°; N7-C8-C9-O10 180°; C8-C9-O11-H20 180° | 11.21

**COc1ccc2nc(C(C)(C)C)[nH]c2c1**

1: C1-O2-C3-C4 -180°; N7-C8-C9-C10 0° | 0.00
2: C1-O2-C3-C4 0°; N7-C8-C9-C10 -1° | 1.55
3: C1-O2-C3-C4 0°; N7-C8-C9-C10 144° | 1.66

**COc1ccc2nc(C(F)(F)F)[nH]c2c1**

1: C1-O2-C3-C4 -179°; N7-C8-C9-F10 -179° | 0.00
2: C1-O2-C3-C4 0°; N7-C8-C9-F10 179° | 2.86

**COc1ccc2nc(C)[nH]c2c1**

1: C1-O2-C3-C4 179° | 0.00
2: C1-O2-C3-C4 -1° | 1.40

**COc1ccc2nc(C3CC3)[nH]c2c1**

1: C1-O2-C3-C4 179°; N7-C8-C9-C10 33° | 0.00
2: C1-O2-C3-C4 0°; N7-C8-C9-C10 31° | 1.39
3: C1-O2-C3-C4 -180°; N7-C8-C9-C10 145° | 6.36